Calculated enthalpies of isomers (isolated molecules, 298.15 K)

C10H9N (±0.02 eV)

| isomer | enthalpy above the lowest of these (eV) |
| --- | --- |
| Cc1ccnc2ccccc12 | 0.000 |
| Cc1ccc(/C=C/C#N)cc1 | 0.836 |
| N#C[C@H]1C[C@@H]1c1ccccc1 | 1.335 |
| C#Cc1cc(N)cc(C=C)c1 | 2.318 |
| C#CC(=N)Cc1ccccc1 | 2.393 |
| C#CCc1ccc(C#CC)[nH]1 | 3.677 |

C6H9ClN2O2S (±0.02 eV)

| isomer | enthalpy above the lowest of these (eV) |
| --- | --- |
| COC(C)(C)Sc1nc(Cl)no1 | 0.000 |
| CC(C)SCOc1nnoc1Cl | 0.811 |

C15H15Br (±0.03 eV)

| isomer | enthalpy above the lowest of these (eV) |
| --- | --- |
| CC(C)c1cc(Br)cc(-c2ccccc2)c1 | 0.000 |
| BrCCc1cccc(Cc2ccccc2)c1 | 0.113 |
| Brc1cccc(CCCc2ccccc2)c1 | 0.178 |
| Brc1ccccc1CCCc1ccccc1 | 0.186 |

C15H14O2 (±0.012 eV)

| isomer | enthalpy above the lowest of these (eV) |
| --- | --- |
| C=C(CO/C=C\c1ccco1)c1ccccc1 | 0.000 |
| C=C(CO/C=C/c1ccco1)c1ccccc1 | 0.018 |